Isomers of C10H10ClFO, computed (gas phase, 298.15 K, ±0.6 kcal/mol)

isomer,enthalpy above the lowest of these (kcal/mol)
CC(=O)C[C@@H](F)c1ccc(Cl)cc1,0.0
CC(=O)[C@@H](F)Cc1ccc(Cl)cc1,0.0
O=C(CCCl)Cc1ccc(F)cc1,2.1
O=C(CCF)Cc1ccc(Cl)cc1,3.8
O=CC[C@@H](Cl)Cc1ccc(F)cc1,5.7
O=C[C@@H](CF)Cc1ccc(Cl)cc1,9.3
O/C(=C\CCl)Cc1ccc(F)cc1,11.3
F[C@@H](C[C@@H]1CO1)c1ccc(Cl)cc1,29.0